**Bonds broken and formed (calculated, gas phase, 298.15 K, bond dissociation enthalpies in kcal/mol, ±0.5 kcal/mol)**

O=CC1CCOC1 + bromine, BrBr -> O=CC1COC(Br)C1 + hydrogen bromide, Br; broken C-H in O=CC1CCOC1 94.1, Br-Br in bromine, BrBr 46.0; formed C-Br in O=CC1COC(Br)C1 69.1, H-Br in hydrogen bromide, Br 87.2; ΔH 140.1 - 156.3 = -16.2 kcal/mol

C=C(C)CCCC=O + hydrogen fluoride, F -> C=C(C)CC(F)CC=O + hydrogen, [H][H]; broken C-H in C=C(C)CCCC=O 98.9, F-H in hydrogen fluoride, F 136.3; formed C-F in C=C(C)CC(F)CC=O 113.6, H-H in hydrogen, [H][H] 104.1; ΔH 235.2 - 217.7 = 17.5 kcal/mol

CSCC(=O)C(=O)O + chloromethane, CCl -> pyruvic acid, CC(=O)C(=O)O + CSCCl; broken C-C in CSCC(=O)C(=O)O 80.1, C-Cl in chloromethane, CCl 83.6; formed C-C in pyruvic acid, CC(=O)C(=O)O 88.9, C-Cl in CSCCl 76.0; ΔH 163.7 - 164.9 = -1.2 kcal/mol

CNC(=O)NCBr + hydrogen peroxide, OO -> ONCBr + CNC(=O)O; broken N-C in CNC(=O)NCBr 94.9, O-O in hydrogen peroxide, OO 50.1; formed N-O in ONCBr 65.0, C-O in CNC(=O)O 109.2; ΔH 145.0 - 174.2 = -29.2 kcal/mol